Computed bonds broken and formed (gas phase, 298.15 K, bond dissociation enthalpies in kcal/mol, ±0.6 kcal/mol)

CCc1nc(C)cc(S(C)(=O)=O)n1 + hydrogen bromide (Br) -> bromomethane (CBr) + Cc1cc(S(C)(=O)=O)nc(C)n1
Broken: C-C in CCc1nc(C)cc(S(C)(=O)=O)n1 80.7, Br-H in hydrogen bromide (Br) 87.2
Formed: C-Br in bromomethane (CBr) 70.2, C-H in Cc1cc(S(C)(=O)=O)nc(C)n1 92.8
ΔH = 167.9 - 163.0 = 4.9 kcal/mol